# Computed isomers (isolated molecules, 298.15 K)

## C12H16N4O6S (±1 kcal/mol)

isomer: relative enthalpy (kcal/mol)
- O=C(O)OC(=O)c1nnn(C(=O)OCCCC[C@H]2CCCS2)n1: 0.0
- CO[C@]12OC[C@H](S(=O)(=O)Nc3cnncn3)[C@H]1CC[C@@H]2C(=O)O: 14.0

## C8H13N (±0.19 kcal/mol)

- N/C=C\[C@H]1C[C@@H]1C1CC1: 0.0
- N/C=C\[C@H]1C[C@H]1C1CC1: 0.5
- N/C=C/[C@H]1C[C@@H]1C1CC1: 1.5
- N/C=C/[C@H]1C[C@H]1C1CC1: 2.0

## C16H23N2O2PS (±0.3 kcal/mol)

- CC(=O)c1cc(NC(=O)[C@H]2CC[C@@H](CN)S2)ccc1P(C)C: 0.0
- CC(=O)c1cc(NC(=O)[C@H]2CC[C@H](CN)S2)ccc1P(C)C: 2.4

## C6H4BrN3 (±0.5 kcal/mol)

- N#CCc1nccc(Br)n1: 0.0
- C=Cc1nc(Br)cn1C#N: 25.3
- [N-]=[N+]=Nc1ccc(Br)cc1: 28.8

## C18H32N4O (±0.3 kcal/mol)

- CONc1cc([C@H](C)CN)c(N(C)C)c2c1C[C@H](CN)CCC2: 0.0
- CONc1cc([C@H](C)CN)c(N(C)C)c2c1C[C@@H](CN)CCC2: 1.1

## C11H13N5O3S (±0.3 kcal/mol)

- CC(=O)Nc1c(/N=C/[C@H]2CCSC2)ncnc1[N+](=O)[O-]: 0.0
- CC(=O)Nc1c(/N=C\[C@H]2CCSC2)ncnc1[N+](=O)[O-]: 0.1

## C12H13NO2 (±0.2 kcal/mol)

- COc1ccc(/C=C/C=N/[C@H]2CO2)cc1: 0.0
- COc1ccc(/C=C\C=N\[C@H]2CO2)cc1: 3.2
- COc1ccc(/C=C/C=N\[C@H]2CO2)cc1: 3.7
- COc1ccc(/C=C\C=N/[C@H]2CO2)cc1: 7.3

## C12H20F2O (±0.2 kcal/mol)

- CC(C)[C@]12CCO[C@H]1CC[C@@H](C(F)F)C2: 0.0
- CC(C)[C@]12CCO[C@H]1CC[C@H](C(F)F)C2: 1.8
- CC(C)[C@]12CCO[C@@H]1CC[C@@H](C(F)F)C2: 5.6
- CC(C)[C@]12CCO[C@@H]1CC[C@H](C(F)F)C2: 9.8